Bond strengths of OCC(Br)Br (computed, gas phase, 298.15 K, from a machine-learned potential, ±1.7 kJ/mol)

bond	radicals formed	bond dissociation enthalpy (kJ/mol)
C-Br	OC[CH]Br + [Br] (bromine atom)	282
C-C	[CH2]O + Br[CH]Br	363
C-H	O[CH]C(Br)Br + [H] (hydrogen atom)	387
C-O	[OH] (hydroxyl radical) + [CH2]C(Br)Br	395
C-H	OC[C](Br)Br + [H] (hydrogen atom)	410
O-H	[O]CC(Br)Br + [H] (hydrogen atom)	451